**Computed reaction thermochemistry (gas phase, 298.15 K, ±0.6 kcal/mol)**

reaction,ΔH (kcal/mol),Gibbs energy of reaction (kcal/mol),log10 K
C#CC1CCCC1N + ClCl = C#CC1CC(Cl)CC1N + Cl,-30.5,-29.9,22.0
C#CC1CCCC1N + ClCl = C#CC1CCC(Cl)C1N + Cl,-31.6,-31.0,22.7
C#CC1CCCC1N + C = C#C + CC1CCCC1N,7.9,7.5,-5.5
C#CC1CCCC1N + [H][H] = C=CC1CCCC1N,-40.1,-31.6,23.2
OCN1C=CNC=C1 + O = OCN1C=CNC(O)C1,-15.4,-3.3,2.4
OCN1C=CNC=C1 + BrBr = OCN1C=CNC(Br)C1Br,-36.6,-25.1,18.4
OCN1C=CNC=C1 + O = OCN1C=CNCC1O,-16.7,-4.0,2.9
OCN1C=CNC=C1 + Br = OCN1C=CNC(Br)C1,-18.6,-7.4,5.4
CS(=O)CCCCl + ClCl = CS(=O)CC(Cl)CCl + Cl,-28.3,-27.7,20.3
CS(=O)CCCCl + C = CCCl + CCS(C)=O,2.9,0.6,-0.4
CS(=O)CCCCl = C=CCS(C)=O + Cl,15.2,4.4,-3.2
CS(=O)CCCCl + O = CS(=O)CCCO + Cl,3.1,4.9,-3.6
CSCCCCCCl + O = CSCCCCCO + Cl,6.4,6.2,-4.5
CSCCCCCCl + C = CCCCCl + CCSC,2.5,-0.2,0.1
CSCCCCCCl + ClCl = CSCCCC(Cl)CCl + Cl,-31.0,-30.5,22.4
CSCCCCCCl + ClCl = CSC(Cl)CCCCCl + Cl,-31.0,-30.5,22.3